**Tautomers (computed, isolated molecules, 298.15 K, ±0.4 to 1 kcal/mol)**

{"tautomer_a": "O=c1[nH]ncn1CCO", "tautomer_b": "OCCn1cnnc1O", "delta_h_a_to_b_kcal_per_mol": 15.5, "delta_g_a_to_b_kcal_per_mol": 14.7, "b_at_equilibrium": "<1"}
{"tautomer_a": "CCc1cccc(N=C(O)Cc2ccccc2)c1", "tautomer_b": "CCc1cccc(NC(=O)Cc2ccccc2)c1", "delta_h_a_to_b_kcal_per_mol": -11.4, "delta_g_a_to_b_kcal_per_mol": -11.8, "b_at_equilibrium": ">99"}
{"tautomer_a": "CCc1cccc(NC(O)=Cc2ccccc2)c1", "tautomer_b": "CCc1cccc(NC(=O)Cc2ccccc2)c1", "delta_h_a_to_b_kcal_per_mol": -21.1, "delta_g_a_to_b_kcal_per_mol": -21.3, "b_at_equilibrium": ">99"}
{"tautomer_a": "C=C(O)c1cccnc1C", "tautomer_b": "CC(=O)c1cccnc1C", "delta_h_a_to_b_kcal_per_mol": -11.4, "delta_g_a_to_b_kcal_per_mol": -11.3, "b_at_equilibrium": ">99"}
{"tautomer_a": "C=c1ncccc1=C(C)O", "tautomer_b": "CC(=O)c1cccnc1C", "delta_h_a_to_b_kcal_per_mol": -30.7, "delta_g_a_to_b_kcal_per_mol": -30.9, "b_at_equilibrium": ">99"}
{"tautomer_a": "C=C(O)C1C=CC=NC1=C", "tautomer_b": "CC(=O)c1cccnc1C", "delta_h_a_to_b_kcal_per_mol": -43.0, "delta_g_a_to_b_kcal_per_mol": -43.4, "b_at_equilibrium": ">99"}
{"tautomer_a": "C=C1NC=CC=C1C(C)=O", "tautomer_b": "CC(=O)c1cccnc1C", "delta_h_a_to_b_kcal_per_mol": -21.1, "delta_g_a_to_b_kcal_per_mol": -20.9, "b_at_equilibrium": ">99"}
{"tautomer_a": "C[Si](C)(C)c1c(Cl)cc(C(=N)NO)c(F)c1O", "tautomer_b": "C[Si](C)(C)c1c(Cl)cc(C(N)=NO)c(F)c1O", "delta_h_a_to_b_kcal_per_mol": -10.5, "delta_g_a_to_b_kcal_per_mol": -10.8, "b_at_equilibrium": ">99"}
{"tautomer_a": "C[Si](C)(C)C1C(=O)C(F)=C(C(N)=NO)C=C1Cl", "tautomer_b": "C[Si](C)(C)c1c(Cl)cc(C(N)=NO)c(F)c1O", "delta_h_a_to_b_kcal_per_mol": -10.7, "delta_g_a_to_b_kcal_per_mol": -10.8, "b_at_equilibrium": ">99"}
{"tautomer_a": "C[Si](C)(C)C1=C(Cl)C=C(C(N)=NO)C(F)C1=O", "tautomer_b": "C[Si](C)(C)c1c(Cl)cc(C(N)=NO)c(F)c1O", "delta_h_a_to_b_kcal_per_mol": -19.0, "delta_g_a_to_b_kcal_per_mol": -18.1, "b_at_equilibrium": ">99"}
{"tautomer_a": "C[Si](C)(C)C1C(Cl)=CC(C(=N)N=O)C(F)=C1O", "tautomer_b": "C[Si](C)(C)c1c(Cl)cc(C(N)=NO)c(F)c1O", "delta_h_a_to_b_kcal_per_mol": -50.9, "delta_g_a_to_b_kcal_per_mol": -50.5, "b_at_equilibrium": ">99"}
{"tautomer_a": "N#Cc1ccc(CSC(O)=C=[N+]([O-])O)cc1", "tautomer_b": "N#Cc1ccc(CSC(=O)C[N+](=O)[O-])cc1", "delta_h_a_to_b_kcal_per_mol": -53.5, "delta_g_a_to_b_kcal_per_mol": -52.7, "b_at_equilibrium": ">99"}
{"tautomer_a": "N#Cc1ccc(CSC(O)=C[N+](=O)[O-])cc1", "tautomer_b": "N#Cc1ccc(CSC(=O)C[N+](=O)[O-])cc1", "delta_h_a_to_b_kcal_per_mol": -6.4, "delta_g_a_to_b_kcal_per_mol": -7.5, "b_at_equilibrium": ">99"}
{"tautomer_a": "N#Cc1ccc(CSC(=O)C=[N+]([O-])O)cc1", "tautomer_b": "N#Cc1ccc(CSC(=O)C[N+](=O)[O-])cc1", "delta_h_a_to_b_kcal_per_mol": -9.3, "delta_g_a_to_b_kcal_per_mol": -9.4, "b_at_equilibrium": ">99"}
{"tautomer_a": "NS(=O)(=O)C1OCCCC1NC(O)=Nc1cccc2c1CCCC2", "tautomer_b": "NS(=O)(=O)C1OCCCC1NC(=O)Nc1cccc2c1CCCC2", "delta_h_a_to_b_kcal_per_mol": -14.0, "delta_g_a_to_b_kcal_per_mol": -14.0, "b_at_equilibrium": ">99"}
{"tautomer_a": "NS(=O)(=O)C1OCCCC1N=C(O)Nc1cccc2c1CCCC2", "tautomer_b": "NS(=O)(=O)C1OCCCC1NC(=O)Nc1cccc2c1CCCC2", "delta_h_a_to_b_kcal_per_mol": -19.4, "delta_g_a_to_b_kcal_per_mol": -19.2, "b_at_equilibrium": ">99"}
{"tautomer_a": "CCCOC=C(O)O", "tautomer_b": "CCCOCC(=O)O", "delta_h_a_to_b_kcal_per_mol": -23.8, "delta_g_a_to_b_kcal_per_mol": -23.3, "b_at_equilibrium": ">99"}
{"tautomer_a": "COC(O)=C1CC(C(=N)O)CO1", "tautomer_b": "COC(=O)C1CC(C(N)=O)CO1", "delta_h_a_to_b_kcal_per_mol": -38.4, "delta_g_a_to_b_kcal_per_mol": -37.6, "b_at_equilibrium": ">99"}
{"tautomer_a": "COC(=O)C1CC(=C(N)O)CO1", "tautomer_b": "COC(=O)C1CC(C(N)=O)CO1", "delta_h_a_to_b_kcal_per_mol": -25.1, "delta_g_a_to_b_kcal_per_mol": -24.3, "b_at_equilibrium": ">99"}
{"tautomer_a": "COC(=O)C1CC(C(=N)O)CO1", "tautomer_b": "COC(=O)C1CC(C(N)=O)CO1", "delta_h_a_to_b_kcal_per_mol": -14.1, "delta_g_a_to_b_kcal_per_mol": -14.2, "b_at_equilibrium": ">99"}
{"tautomer_a": "COC(O)=C1CC(C(N)=O)CO1", "tautomer_b": "COC(=O)C1CC(C(N)=O)CO1", "delta_h_a_to_b_kcal_per_mol": -26.0, "delta_g_a_to_b_kcal_per_mol": -25.2, "b_at_equilibrium": ">99"}
{"tautomer_a": "COC(O)=CNS(=O)(=O)c1cccc(CO)c1", "tautomer_b": "COC(=O)CNS(=O)(=O)c1cccc(CO)c1", "delta_h_a_to_b_kcal_per_mol": -25.5, "delta_g_a_to_b_kcal_per_mol": -24.9, "b_at_equilibrium": ">99"}
{"tautomer_a": "CC(CCN=O)c1cnc[nH]1", "tautomer_b": "CC(CC=NO)c1c[nH]cn1", "delta_h_a_to_b_kcal_per_mol": -16.4, "delta_g_a_to_b_kcal_per_mol": -16.8, "b_at_equilibrium": ">99"}
{"tautomer_a": "CC(CCN=O)c1c[nH]cn1", "tautomer_b": "CC(CC=NO)c1c[nH]cn1", "delta_h_a_to_b_kcal_per_mol": -14.9, "delta_g_a_to_b_kcal_per_mol": -14.8, "b_at_equilibrium": ">99"}
{"tautomer_a": "CC(CC=NO)c1cnc[nH]1", "tautomer_b": "CC(CC=NO)c1c[nH]cn1", "delta_h_a_to_b_kcal_per_mol": -1.4, "delta_g_a_to_b_kcal_per_mol": -1.8, "b_at_equilibrium": 96}
{"tautomer_a": "CC(C)=C(O)CC1CC1", "tautomer_b": "CC(C)C(=O)CC1CC1", "delta_h_a_to_b_kcal_per_mol": -10.0, "delta_g_a_to_b_kcal_per_mol": -10.0, "b_at_equilibrium": ">99"}
{"tautomer_a": "CC(C)C(O)=CC1CC1", "tautomer_b": "CC(C)C(=O)CC1CC1", "delta_h_a_to_b_kcal_per_mol": -7.9, "delta_g_a_to_b_kcal_per_mol": -8.4, "b_at_equilibrium": ">99"}